## Bond dissociation enthalpies, calculated (gas phase, 298.15 K, some bonds left out, ±2 kJ/mol)

### COC(COc1ccccc1)(OC)C(C)C

| bond | radicals formed | bond dissociation enthalpy (kJ/mol) |
| --- | --- | --- |
| C-O | [CH2]C(OC)(OC)C(C)C + [O]c1ccccc1 | 277 |
| C-O | [CH3] + COC([O])(COc1ccccc1)C(C)C | 342 |
| C-C | CO[C](OC)C(C)C + [CH2]Oc1ccccc1 | 350 |
| C-C | CO[C](COc1ccccc1)OC + C[CH]C | 354 |
| C-C | C[CH]C(COc1ccccc1)(OC)OC + [CH3] | 364 |
| C-O | C[O] + CO[C](COc1ccccc1)C(C)C | 370 |
| C-H | COC(COc1ccccc1)(OC)[C](C)C + [H] | 398 |
| C-H | COC([CH]Oc1ccccc1)(OC)C(C)C + [H] | 402 |
| C-H | [CH2]OC(COc1ccccc1)(OC)C(C)C + [H] | 407 |
| C-O | COC(C[O])(OC)C(C)C + [c]1ccccc1 | 424 |
| C-H | [CH2]C(C)C(COc1ccccc1)(OC)OC + [H] | 425 |
| C-H | COC(COc1c[c]ccc1)(OC)C(C)C + [H] | 470 |
| C-H | COC(COc1[c]cccc1)(OC)C(C)C + [H] | 471 |
| C-H | COC(COc1cc[c]cc1)(OC)C(C)C + [H] | 476 |

### COC(COc1ccccc1)(OC)[N+](=O)[O-]

| bond | radicals formed | bond dissociation enthalpy (kJ/mol) |
| --- | --- | --- |
| C-N | CO[C](COc1ccccc1)OC + O=[N+][O-] | 239 |
| C-O | [CH2]C(OC)(OC)[N+](=O)[O-] + [O]c1ccccc1 | 279 |
| C-C | CO[C](OC)[N+](=O)[O-] + [CH2]Oc1ccccc1 | 348 |
| C-O | C[O] + CO[C](COc1ccccc1)[N+](=O)[O-] | 361 |
| C-H | COC([CH]Oc1ccccc1)(OC)[N+](=O)[O-] + [H] | 404 |
| C-H | [CH2]OC(COc1ccccc1)(OC)[N+](=O)[O-] + [H] | 419 |
| C-O | COC(C[O])(OC)[N+](=O)[O-] + [c]1ccccc1 | 423 |
| C-H | COC(COc1c[c]ccc1)(OC)[N+](=O)[O-] + [H] | 472 |
| C-H | COC(COc1[c]cccc1)(OC)[N+](=O)[O-] + [H] | 472 |
| C-H | COC(COc1cc[c]cc1)(OC)[N+](=O)[O-] + [H] | 476 |

### COC(COc1ccccc1)OC

| bond | radicals formed | bond dissociation enthalpy (kJ/mol) |
| --- | --- | --- |
| C-O | [CH2]C(OC)OC + [O]c1ccccc1 | 279 |
| C-O | [CH3] + COC([O])COc1ccccc1 | 351 |
| C-C | CO[CH]OC + [CH2]Oc1ccccc1 | 358 |
| C-O | C[O] + CO[CH]COc1ccccc1 | 368 |
| C-H | CO[C](COc1ccccc1)OC + [H] | 401 |
| C-H | COC([CH]Oc1ccccc1)OC + [H] | 403 |
| C-H | [CH2]OC(COc1ccccc1)OC + [H] | 407 |
| C-O | COC(C[O])OC + [c]1ccccc1 | 427 |
| C-H | COC(COc1c[c]ccc1)OC + [H] | 470 |
| C-H | COC(COc1[c]cccc1)OC + [H] | 471 |
| C-H | COC(COc1cc[c]cc1)OC + [H] | 476 |

### COC(CS(C)(=O)=O)(OC)SC

| bond | radicals formed | bond dissociation enthalpy (kJ/mol) |
| --- | --- | --- |
| C-S | CO[C](CS(C)(=O)=O)OC + C[S] | 275 |
| C-S | [CH2]C(OC)(OC)SC + C[S](=O)=O | 297 |
| C-S | COC(C[S](=O)=O)(OC)SC + [CH3] | 302 |
| C-S | COC([S])(CS(C)(=O)=O)OC + [CH3] | 317 |
| C-O | C[O] + CO[C](CS(C)(=O)=O)SC | 339 |
| C-C | CO[C](OC)SC + [CH2]S(C)(=O)=O | 358 |
| C-H | [CH2]SC(CS(C)(=O)=O)(OC)OC + [H] | 394 |
| C-H | [CH2]OC(CS(C)(=O)=O)(OC)SC + [H] | 416 |
| C-H | COC([CH]S(C)(=O)=O)(OC)SC + [H] | 418 |
| C-H | [CH2]S(=O)(=O)CC(OC)(OC)SC + [H] | 438 |

### COC(CS(C)(=O)=O)(OC)c1ccco1

| bond | radicals formed | bond dissociation enthalpy (kJ/mol) |
| --- | --- | --- |
| C-S | [CH2]C(OC)(OC)c1ccco1 + C[S](=O)=O | 295 |
| C-S | COC(C[S](=O)=O)(OC)c1ccco1 + [CH3] | 299 |
| C-O | C[O] + CO[C](CS(C)(=O)=O)c1ccco1 | 303 |
| C-C | CO[C](OC)c1ccco1 + [CH2]S(C)(=O)=O | 336 |
| C-O | [CH3] + COC([O])(CS(C)(=O)=O)c1ccco1 | 353 |
| C-H | [CH2]OC(CS(C)(=O)=O)(OC)c1ccco1 + [H] | 411 |
| C-H | COC([CH]S(C)(=O)=O)(OC)c1ccco1 + [H] | 421 |
| C-C | CO[C](CS(C)(=O)=O)OC + [c]1ccco1 | 434 |
| C-H | [CH2]S(=O)(=O)CC(OC)(OC)c1ccco1 + [H] | 437 |
| C-H | COC(CS(C)(=O)=O)(OC)c1c[c]co1 + [H] | 502 |
| C-H | COC(CS(C)(=O)=O)(OC)c1cc[c]o1 + [H] | 503 |
| C-H | COC(CS(C)(=O)=O)(OC)c1[c]cco1 + [H] | 505 |

### COC(CS(C)(=O)=O)OC

| bond | radicals formed | bond dissociation enthalpy (kJ/mol) |
| --- | --- | --- |
| C-S | COC(C[S](=O)=O)OC + [CH3] | 304 |
| C-S | [CH2]C(OC)OC + C[S](=O)=O | 305 |
| C-O | [CH3] + COC([O])CS(C)(=O)=O | 349 |
| C-O | C[O] + CO[CH]CS(C)(=O)=O | 362 |
| C-C | CO[CH]OC + [CH2]S(C)(=O)=O | 384 |
| C-H | CO[C](CS(C)(=O)=O)OC + [H] | 396 |
| C-H | [CH2]OC(CS(C)(=O)=O)OC + [H] | 404 |
| C-H | COC([CH]S(C)(=O)=O)OC + [H] | 433 |
| C-H | [CH2]S(=O)(=O)CC(OC)OC + [H] | 437 |

### COC(CS(C)=O)(OC)SC

| bond | radicals formed | bond dissociation enthalpy (kJ/mol) |
| --- | --- | --- |
| C-S | COC(C[S]=O)(OC)SC + [CH3] | 223 |
| C-S | [CH2]C(OC)(OC)SC + C[S]=O | 225 |
| C-S | CO[C](CS(C)=O)OC + C[S] | 274 |
| C-S | COC([S])(CS(C)=O)OC + [CH3] | 317 |
| C-O | C[O] + CO[C](CS(C)=O)SC | 343 |
| C-C | CO[C](OC)SC + [CH2]S(C)=O | 347 |
| C-H | [CH2]SC(CS(C)=O)(OC)OC + [H] | 395 |
| C-H | COC([CH]S(C)=O)(OC)SC + [H] | 409 |
| C-H | [CH2]OC(CS(C)=O)(OC)SC + [H] | 410 |
| C-H | [CH2]S(=O)CC(OC)(OC)SC + [H] | 424 |

### COC(CS(C)=O)OC

| bond | radicals formed | bond dissociation enthalpy (kJ/mol) |
| --- | --- | --- |
| C-S | COC(C[S]=O)OC + [CH3] | 226 |
| C-S | [CH2]C(OC)OC + C[S]=O | 227 |
| C-O | [CH3] + COC([O])CS(C)=O | 340 |
| C-O | C[O] + CO[CH]CS(C)=O | 357 |
| C-C | CO[CH]OC + [CH2]S(C)=O | 367 |
| C-H | CO[C](CS(C)=O)OC + [H] | 389 |
| C-H | [CH2]OC(CS(C)=O)OC + [H] | 404 |
| C-H | COC([CH]S(C)=O)OC + [H] | 417 |
| C-H | [CH2]S(=O)CC(OC)OC + [H] | 426 |